Calculated geometry (gas phase, Å, at the energy minimum)

28
C11H15BrO
H 1.638 1.982 0.832
H 0.804 -0.948 1.064
C 1.540 -1.524 -1.474
C -3.156 2.032 0.539
C -0.830 2.537 0.160
H -3.538 0.406 1.890
H 1.750 -4.103 -1.103
H -1.155 -0.047 2.316
H -0.007 -4.343 -0.971
C -2.782 1.006 1.402
H -0.070 3.136 -0.326
C 0.771 -3.724 -1.409
C 1.010 1.200 1.260
O 0.572 -2.408 -0.950
H 0.303 0.176 -1.139
H -4.201 2.232 0.354
C 1.397 -0.140 0.645
H 1.214 1.168 2.330
C -1.438 0.751 1.641
C 1.308 -0.159 -0.869
H 1.448 -1.471 -2.566
H -2.457 3.602 -0.747
Br 3.233 -0.563 1.207
C -2.176 2.800 -0.079
C -0.445 1.511 1.020
H 2.546 -1.887 -1.236
H 2.022 0.554 -1.287
H 0.700 -3.776 -2.500

Structure: COCC[C@@H](Br)Cc1ccccc1

20
C6H11NOS
C -1.401 0.059 0.541
S -1.873 -1.707 0.603
H -0.843 -0.016 2.630
H -1.469 0.222 -1.623
C 0.942 -0.327 1.446
H -0.291 1.408 1.762
C 1.486 0.091 0.101
N 1.064 0.251 -2.364
C -0.796 0.462 -0.800
H -2.308 0.635 0.713
H 0.410 -1.271 -1.112
C -0.424 0.326 1.684
O 2.554 0.646 -0.034
H -2.682 -1.681 -0.462
H 1.933 -0.228 -2.568
H 0.830 -1.415 1.446
H -0.666 1.550 -0.800
C 0.562 -0.188 -1.079
H 1.316 1.231 -2.303
H 1.656 -0.050 2.218

Structure: N[C@@H]1C[C@@H](S)CCC1=O

32
C12H11F3N2O4
H -2.383 -0.892 -2.556
N -0.456 -3.539 0.412
C -1.109 -0.329 2.246
C -1.390 -1.335 -2.496
C -1.119 -1.808 -1.103
H 2.737 -0.434 1.398
H -1.996 0.790 -0.287
H -1.760 0.496 1.960
O -2.415 1.664 -0.164
H -0.822 2.552 -1.122
H -1.481 -0.789 3.158
H -0.410 -2.973 2.398
O 0.197 0.157 2.591
H -0.579 -3.826 -1.626
H -0.667 -0.570 -2.778
F 3.179 1.223 -2.134
C 0.462 1.870 0.850
H -1.961 3.609 -0.226
C -0.706 -3.110 -0.824
C 2.127 0.386 1.064
F 4.158 2.568 -0.779
H -1.322 -2.153 -3.209
N -1.275 -0.927 -0.109
C -0.612 -2.646 1.386
C -1.019 -1.337 1.137
C -1.462 2.648 -0.243
C 2.407 1.265 0.075
C 0.849 0.779 1.571
F 4.458 0.439 -0.580
O 1.413 2.178 -0.078
C 3.555 1.379 -0.857
O -0.599 2.667 0.923

Structure: Cc1cncc(COc2cc(C(F)(F)F)oc2OCO)n1